**Calculated enthalpies of isomers (isolated molecules, 298.15 K)**

**C8H12O (±0.018 eV)**

{"isomer": "C/C=C/C=C/C=C/CO", "delta_h_relative_to_the_lowest_isomer_listed_ev": 1.298}
{"isomer": "CC[C@H]1CC=CC(=O)C1", "delta_h_relative_to_the_lowest_isomer_listed_ev": 0.000}
{"isomer": "CCCC#CCC(C)=O", "delta_h_relative_to_the_lowest_isomer_listed_ev": 1.368}
{"isomer": "C=CC/C=C/OCC=C", "delta_h_relative_to_the_lowest_isomer_listed_ev": 2.104}

**C18H24ClNS (±0.013 eV)**

{"isomer": "Cc1cc(Cl)ccc1/C=N\\[C@H]1CCCS[C@H]2CCC[C@H]2C1", "delta_h_relative_to_the_lowest_isomer_listed_ev": 0.158}
{"isomer": "Cc1cc(Cl)ccc1/C=N/[C@H]1CCCS[C@@H]2CCC[C@@H]2C1", "delta_h_relative_to_the_lowest_isomer_listed_ev": 0.000}
{"isomer": "Cc1cc(Cl)ccc1/C=N/[C@H]1CCCS[C@H]2CCC[C@H]2C1", "delta_h_relative_to_the_lowest_isomer_listed_ev": 0.012}
{"isomer": "Cc1cc(Cl)ccc1/C=N\\[C@H]1CCCS[C@H]2CCC[C@@H]2C1", "delta_h_relative_to_the_lowest_isomer_listed_ev": 0.173}

**C9H15NO2 (±0.01 eV)**

{"isomer": "CC(C)(C)/C=C/[C@H]1C[C@H]1[N+](=O)[O-]", "delta_h_relative_to_the_lowest_isomer_listed_ev": 0.035}
{"isomer": "CC(C)(C)/C=C\\[C@H]1C[C@@H]1[N+](=O)[O-]", "delta_h_relative_to_the_lowest_isomer_listed_ev": 0.137}
{"isomer": "CC(C)(C)/C=C/[C@H]1C[C@@H]1[N+](=O)[O-]", "delta_h_relative_to_the_lowest_isomer_listed_ev": 0.000}
{"isomer": "CC(C)(C)/C=C\\[C@H]1C[C@H]1[N+](=O)[O-]", "delta_h_relative_to_the_lowest_isomer_listed_ev": 0.214}

**C11H15N7O4S2 (±0.015 eV)**

{"isomer": "C[C@H](CNc1nnsn1)Oc1cc(S(C)(=O)=O)cc(/C(N)=N\\O)n1", "delta_h_relative_to_the_lowest_isomer_listed_ev": 0.323}
{"isomer": "C[C@H](CNc1nnsn1)Oc1cc(S(C)(=O)=O)cc(/C(N)=N/O)n1", "delta_h_relative_to_the_lowest_isomer_listed_ev": 0.000}

**C8H14ClNO3S (±0.01 eV)**

{"isomer": "N[C@](O)(Cl)[C@@H]1CCC[C@@H](C(=O)O)CS1", "delta_h_relative_to_the_lowest_isomer_listed_ev": 0.099}
{"isomer": "N[C@](O)(Cl)[C@H]1CCC[C@H](C(=O)O)CS1", "delta_h_relative_to_the_lowest_isomer_listed_ev": 0.020}
{"isomer": "N[C@](O)(Cl)[C@H]1CCC[C@@H](C(=O)O)CS1", "delta_h_relative_to_the_lowest_isomer_listed_ev": 0.000}
{"isomer": "N[C@](O)(Cl)[C@@H]1CCC[C@H](C(=O)O)CS1", "delta_h_relative_to_the_lowest_isomer_listed_ev": 0.068}

**C7H10N2O (±0.009 eV)**

{"isomer": "N#C[C@]12CCCN[C@H]1CO2", "delta_h_relative_to_the_lowest_isomer_listed_ev": 0.000}
{"isomer": "N#C[C@]12CCCN[C@@H]1CO2", "delta_h_relative_to_the_lowest_isomer_listed_ev": 0.477}